**Bonds broken and formed, calculated (gas phase, 298.15 K, bond dissociation enthalpies in kJ/mol, ±2 kJ/mol)**

O=C=C(Cl)CCF + Cl → FCCl + CC(Cl)=C=O
Broken: C-C in O=C=C(Cl)CCF 337, Cl-H in Cl 431
Formed: C-Cl in FCCl 355, C-H in CC(Cl)=C=O 379
ΔH = 768 - 734 = 34 kJ/mol

O=C=C(O)CC1CCC1 + CCl → CC1CCC1 + O=C=C(O)CCl
Broken: C-C in O=C=C(O)CC1CCC1 283, C-Cl in CCl 350
Formed: C-C in CC1CCC1 379, C-Cl in O=C=C(O)CCl 260
ΔH = 633 - 639 = -6 kJ/mol

O=C=C(O)Cc1ccncc1 + O → OO + O=C=CCc1ccncc1
Broken: O-C in O=C=C(O)Cc1ccncc1 371, O-H in O 496
Formed: O-O in OO 210, C-H in O=C=CCc1ccncc1 426
ΔH = 867 - 636 = 231 kJ/mol